**Effects of one substituent, computed (gas phase, 298.15 K, from a machine-learned potential, ±0.5 kcal/mol)**

Bond dissociation enthalpy

| substituent | molecule | product | bond dissociation enthalpy (kcal/mol) |
| --- | --- | --- | --- |
| methyl | Cc1cc(C=O)on1 | Cc1[c]c(C=O)on1 + [H] | 122.1 |
| cyano | N#Cc1cc(C=O)on1 | N#Cc1[c]c(C=O)on1 + [H] | 124.1 |
| vinyl | C=Cc1cc(C=O)on1 | C=Cc1[c]c(C=O)on1 + [H] | 122.1 |
| aminomethyl | NCc1cc(C=O)on1 | NCc1[c]c(C=O)on1 + [H] | 122.4 |
| mercapto | O=Cc1cc(S)no1 | O=Cc1[c]c(S)no1 + [H] | 122.9 |
| methylthio | CSc1cc(C=O)on1 | CSc1[c]c(C=O)on1 + [H] | 122.8 |
| acetoxy | CC(=O)Oc1cc(C=O)on1 | CC(=O)Oc1[c]c(C=O)on1 + [H] | 122.6 |
| chloro | O=Cc1cc(Cl)no1 | O=Cc1[c]c(Cl)no1 + [H] | 123.7 |
| ethyl | CCc1cc(C=O)on1 | CCc1[c]c(C=O)on1 + [H] | 122.0 |
| acetyl | CC(=O)c1cc(C=O)on1 | CC(=O)c1[c]c(C=O)on1 + [H] | 124.0 |
| methoxy | COc1cc(C=O)on1 | COc1[c]c(C=O)on1 + [H] | 123.3 |
| acetamido | CC(=O)Nc1cc(C=O)on1 | CC(=O)Nc1[c]c(C=O)on1 + [H] | 123.0 |
| nitro | O=Cc1cc([N+](=O)[O-])no1 | O=Cc1[c]c([N+](=O)[O-])no1 + [H] | 125.0 |
| isopropyl | CC(C)c1cc(C=O)on1 | CC(C)c1[c]c(C=O)on1 + [H] | 121.9 |
| amino | Nc1cc(C=O)on1 | Nc1[c]c(C=O)on1 + [H] | 122.2 |
| bromo | O=Cc1cc(Br)no1 | O=Cc1[c]c(Br)no1 + [H] | 123.7 |
| dimethylamino | CN(C)c1cc(C=O)on1 | CN(C)c1[c]c(C=O)on1 + [H] | 121.3 |
| hydroxymethyl | O=Cc1cc(CO)no1 | O=Cc1[c]c(CO)no1 + [H] | 122.7 |
| carbamoyl | NC(=O)c1cc(C=O)on1 | NC(=O)c1[c]c(C=O)on1 + [H] | 124.3 |
| tert-butyl | CC(C)(C)c1cc(C=O)on1 | CC(C)(C)c1[c]c(C=O)on1 + [H] | 121.7 |

| substituent | molecule | product | bond dissociation enthalpy (kcal/mol) |
| --- | --- | --- | --- |
| H | CBC(=O)O | C[B]C(=O)O + [H] | 101.9 |
| allyl | C=CCCBC(=O)O | C=CCC[B]C(=O)O + [H] | 102.0 |
| formyl | O=CCBC(=O)O | O=CC[B]C(=O)O + [H] | 102.4 |
| trimethylsilyl | C[Si](C)(C)CBC(=O)O | C[Si](C)(C)C[B]C(=O)O + [H] | 101.1 |
| isopropyl | CC(C)CBC(=O)O | CC(C)C[B]C(=O)O + [H] | 102.0 |
| benzyl | O=C(O)BCCc1ccccc1 | O=C(O)[B]CCc1ccccc1 + [H] | 102.0 |

Deprotonation enthalpy

| substituent | molecule | product | deprotonation enthalpy (kcal/mol) |
| --- | --- | --- | --- |
| ethyl | CCCC(N)(C#N)CCl | CCCC([NH-])(C#N)CCl | 366.2 |
| chloro | N#CC(N)(CCl)CCl | N#CC([NH-])(CCl)CCl | 362.4 |
| propynyl | CC#CCC(N)(C#N)CCl | CC#CCC([NH-])(C#N)CCl | 366.9 |
| 4-methylphenyl | Cc1ccc(CC(N)(C#N)CCl)cc1 | Cc1ccc(CC([NH-])(C#N)CCl)cc1 | 365.1 |
| cyclopropyl | N#CC(N)(CCl)CC1CC1 | N#CC([NH-])(CCl)CC1CC1 | 366.4 |
| H | CC(N)(C#N)CCl | CC([NH-])(C#N)CCl | 367.2 |
| methoxycarbonyl | COC(=O)CC(N)(C#N)CCl | COC(=O)CC([NH-])(C#N)CCl | 364.3 |